**Bond strengths (computed, isolated molecules, 298.15 K, ±0.5 kcal/mol)**

**NC(CC(=O)O)C(=O)O**

| bond | radicals formed | bond dissociation enthalpy (kcal/mol) |
| --- | --- | --- |
| C-N | amino radical, [NH2] + O=C(O)[CH]CC(=O)O | 81.8 |
| C-C | N[CH]C(=O)O + [CH2]C(=O)O | 67.5 |
| C-C | [CH2]C(N)C(=O)O + O=[C]O | 94.5 |
| C-O | NC(C[C]=O)C(=O)O + hydroxyl radical, [OH] | 110.4 |
| C-C | N[CH]CC(=O)O + O=[C]O | 85.1 |
| C-O | NC([C]=O)CC(=O)O + hydroxyl radical, [OH] | 109.0 |
| N-H | [NH]C(CC(=O)O)C(=O)O + hydrogen atom, [H] | 103.1 |
| C-H | N[C](CC(=O)O)C(=O)O + hydrogen atom, [H] | 79.1 |
| C-H | NC([CH]C(=O)O)C(=O)O + hydrogen atom, [H] | 96.1 |
| O-H | NC(CC([O])=O)C(=O)O + hydrogen atom, [H] | 111.5 |
| O-H | NC(CC(=O)O)C([O])=O + hydrogen atom, [H] | 109.4 |

**NC(CC=O)CC(=O)O**

| bond | radicals formed | bond dissociation enthalpy (kcal/mol) |
| --- | --- | --- |
| C-N | amino radical, [NH2] + O=CC[CH]CC(=O)O | 88.5 |
| C-C | N[CH]CC(=O)O + [CH2]C=O | 77.1 |
| C-C | [CH2]C(N)CC(=O)O + formyl radical, [CH]=O | 85.2 |
| C-C | N[CH]CC=O + [CH2]C(=O)O | 80.3 |
| C-C | [CH2]C(N)CC=O + O=[C]O | 94.5 |
| C-O | NC(C[C]=O)CC=O + hydroxyl radical, [OH] | 111.2 |
| N-H | [NH]C(CC=O)CC(=O)O + hydrogen atom, [H] | 102.5 |
| C-H | N[C](CC=O)CC(=O)O + hydrogen atom, [H] | 92.3 |
| C-H | NC([CH]C=O)CC(=O)O + hydrogen atom, [H] | 92.8 |
| C-H | NC(C[C]=O)CC(=O)O + hydrogen atom, [H] | 90.2 |
| C-H | NC([CH]C(=O)O)CC=O + hydrogen atom, [H] | 96.9 |
| O-H | NC(CC=O)CC([O])=O + hydrogen atom, [H] | 111.0 |

**NC(CCF)C(F)(F)F**

| bond | radicals formed | bond dissociation enthalpy (kcal/mol) |
| --- | --- | --- |
| C-N | amino radical, [NH2] + FCC[CH]C(F)(F)F | 88.1 |
| C-C | N[CH]C(F)(F)F + [CH2]CF | 83.6 |
| C-C | [CH2]C(N)C(F)(F)F + [CH2]F | 92.0 |
| C-F | [CH2]CC(N)C(F)(F)F + fluorine atom, [F] | 112.2 |
| C-C | N[CH]CCF + F[C](F)F | 92.5 |
| C-F | NC(CCF)[C](F)F + fluorine atom, [F] | 127.2 |
| N-H | [NH]C(CCF)C(F)(F)F + hydrogen atom, [H] | 103.2 |
| C-H | N[C](CCF)C(F)(F)F + hydrogen atom, [H] | 90.3 |
| C-H | NC([CH]CF)C(F)(F)F + hydrogen atom, [H] | 101.3 |
| C-H | NC(C[CH]F)C(F)(F)F + hydrogen atom, [H] | 99.5 |

**NC(CCO)CC1CC1**

| bond | radicals formed | bond dissociation enthalpy (kcal/mol) |
| --- | --- | --- |
| C-N | amino radical, [NH2] + OCC[CH]CC1CC1 | 88.8 |
| C-C | N[CH]CC1CC1 + [CH2]CO | 85.3 |
| C-C | [CH2]C(N)CC1CC1 + [CH2]O | 89.7 |
| C-O | [CH2]CC(N)CC1CC1 + hydroxyl radical, [OH] | 96.7 |
| C-C | N[CH]CCO + [CH2]C1CC1 | 81.7 |
| C-C | [CH2]C(N)CCO + [CH]1CC1 | 98.9 |
| N-H | [NH]C(CCO)CC1CC1 + hydrogen atom, [H] | 101.7 |
| C-H | N[C](CCO)CC1CC1 + hydrogen atom, [H] | 91.2 |
| C-H | NC([CH]CO)CC1CC1 + hydrogen atom, [H] | 100.6 |
| C-H | NC(C[CH]O)CC1CC1 + hydrogen atom, [H] | 92.4 |
| O-H | NC(CC[O])CC1CC1 + hydrogen atom, [H] | 107.4 |
| C-H | NC([CH]C1CC1)CCO + hydrogen atom, [H] | 98.0 |
| C-H | NC(CCO)C[C]1CC1 + hydrogen atom, [H] | 106.2 |
| C-H | NC(CCO)CC1[CH]C1 + hydrogen atom, [H] | 108.9 |

**NC(CCl)CC(=O)O**

| bond | radicals formed | bond dissociation enthalpy (kcal/mol) |
| --- | --- | --- |
| C-N | amino radical, [NH2] + O=C(O)C[CH]CCl | 87.1 |
| C-C | N[CH]CC(=O)O + [CH2]Cl | 82.3 |
| C-Cl | [CH2]C(N)CC(=O)O + chlorine atom, [Cl] | 85.8 |
| C-C | N[CH]CCl + [CH2]C(=O)O | 77.7 |
| C-C | [CH2]C(N)CCl + O=[C]O | 93.8 |
| C-O | NC(CCl)C[C]=O + hydroxyl radical, [OH] | 110.1 |
| N-H | [NH]C(CCl)CC(=O)O + hydrogen atom, [H] | 101.7 |
| C-H | N[C](CCl)CC(=O)O + hydrogen atom, [H] | 89.3 |
| C-H | NC([CH]Cl)CC(=O)O + hydrogen atom, [H] | 98.7 |
| C-H | NC([CH]C(=O)O)CCl + hydrogen atom, [H] | 96.0 |
| O-H | NC(CCl)CC([O])=O + hydrogen atom, [H] | 110.8 |

**NC(CCl)CCO**

| bond | radicals formed | bond dissociation enthalpy (kcal/mol) |
| --- | --- | --- |
| C-N | amino radical, [NH2] + OCC[CH]CCl | 87.3 |
| C-C | N[CH]CCO + [CH2]Cl | 84.4 |
| C-Cl | [CH2]C(N)CCO + chlorine atom, [Cl] | 86.1 |
| C-C | N[CH]CCl + [CH2]CO | 83.2 |
| C-C | [CH2]C(N)CCl + [CH2]O | 89.2 |
| C-O | [CH2]CC(N)CCl + hydroxyl radical, [OH] | 96.6 |
| N-H | [NH]C(CCl)CCO + hydrogen atom, [H] | 101.8 |
| C-H | N[C](CCl)CCO + hydrogen atom, [H] | 89.9 |
| C-H | NC([CH]Cl)CCO + hydrogen atom, [H] | 98.3 |
| C-H | NC([CH]CO)CCl + hydrogen atom, [H] | 101.3 |
| C-H | NC(CCl)C[CH]O + hydrogen atom, [H] | 92.8 |
| O-H | NC(CCl)CC[O] + hydrogen atom, [H] | 106.8 |